Calculated enthalpies of homolysis of CS(=O)C(=O)CO (isolated molecules, 298.15 K, some bonds left out, from a machine-learned potential, ±1.8 kJ/mol)

| bond | radicals formed | enthalpy of homolysis (kJ/mol) |
| --- | --- | --- |
| C-S | methyl radical, [CH3] + O=[S]C(=O)CO | 224.9 |
| C-S | C[S]=O + O=[C]CO | 193.9 |
| C-O | [CH2]C(=O)S(C)=O + hydroxyl radical, [OH] | 367.5 |
| C-H | [CH2]S(=O)C(=O)CO + hydrogen atom, [H] | 419.6 |
| C-H | CS(=O)C(=O)[CH]O + hydrogen atom, [H] | 323.4 |
| O-H | CS(=O)C(=O)C[O] + hydrogen atom, [H] | 460.9 |